**Conformers of c1ccc(C[C@@H]2N[C@H]2c2ccco2)cc1, calculated (isolated molecules, atoms numbered as in the SMILES, hydrogens last, machine-learned potential, ±0.1 kcal/mol)**

| conformer | shape | ΔE (kcal/mol) |
| --- | --- | --- |
| 1 | C3-C4-C5-C6 93°; C4-C5-C6-N7 159°; N7-C8-C9-C10 -142° | 0.00 |
| 2 | C3-C4-C5-C6 84°; C4-C5-C6-N7 156°; N7-C8-C9-C10 -144° | 0.02 |
| 3 | C3-C4-C5-C6 77°; C4-C5-C6-N7 157°; N7-C8-C9-C10 -141° | 0.06 |
| 4 | C3-C4-C5-C6 149°; C4-C5-C6-N7 161°; N7-C8-C9-C10 -145° | 0.16 |
| 5 | C3-C4-C5-C6 128°; C4-C5-C6-N7 163°; N7-C8-C9-C10 -145° | 0.16 |